# Calculated geometry and vibrations (gas phase, Å, at the energy minimum)

## CN(C)c1cc(-c2ccc(Cl)cc2)no1, C11H11ClN2O

26
C11H11ClN2O
C 0.29 3.98 -1.28
N 0.87 2.98 -0.39
C 2.31 2.88 -0.42
C 0.20 1.80 -0.26
C 0.61 0.54 0.08
C -0.60 -0.20 0.10
C -0.79 -1.63 0.40
C -2.00 -2.26 0.11
C -2.18 -3.61 0.40
C -1.14 -4.32 0.99
Cl -1.36 -6.00 1.34
C 0.07 -3.71 1.29
C 0.24 -2.36 1.00
N -1.64 0.54 -0.21
O -1.13 1.83 -0.44
H -0.77 4.09 -1.07
H 0.42 3.71 -2.33
H 0.79 4.93 -1.09
H 2.67 2.41 -1.35
H 2.73 3.88 -0.34
H 2.66 2.29 0.42
H 1.61 0.19 0.25
H -2.79 -1.69 -0.36
H -3.11 -4.10 0.17
H 0.86 -4.28 1.75
H 1.17 -1.88 1.24

Harmonic vibrations (cm^-1): 25, 44, 77, 79, 123, 174, 186, 208, 224, 243, 299, 308, 383, 397, 412, 432, 508, 515, 544, 636, 646, 673, 700, 722, 751, 753, 839, 855, 939, 942, 966, 966, 991, 1034, 1036, 1089, 1090, 1120, 1125, 1131, 1177, 1197, 1199, 1248, 1300, 1311, 1326, 1384, 1423, 1451, 1471, 1474, 1498, 1505, 1509, 1517, 1536, 1561, 1621, 1652, 1658, 2998, 3005, 3100, 3110, 3143, 3166, 3195, 3205, 3216, 3218, 3292
Zero-point energy: 127.0 kcal/mol
Entropy at 298.15 K (vibrations below 60 cm^-1 counted as 60): 491.4 J/(mol K)
Rotational constants (GHz): 2.206, 0.193, 0.179

## CP(C)c1ccccc1C(=O)O, C9H11O2P

23
C9H11O2P
C 1.08 -2.39 1.25
P 1.27 -0.56 1.13
C 0.22 -0.13 2.59
C 0.11 -0.17 -0.25
C -0.58 -1.19 -0.91
C -1.39 -0.93 -2.02
C -1.52 0.36 -2.51
C -0.83 1.39 -1.88
C -0.02 1.13 -0.77
C 0.69 2.27 -0.14
O 1.21 2.25 0.95
O 0.72 3.37 -0.92
H 1.67 -2.70 2.12
H 0.05 -2.72 1.41
H 1.49 -2.88 0.38
H 0.14 0.95 2.67
H -0.77 -0.58 2.51
H 0.72 -0.51 3.48
H -0.50 -2.21 -0.57
H -1.91 -1.75 -2.49
H -2.14 0.56 -3.36
H -0.90 2.40 -2.25
H 1.20 4.04 -0.40

Harmonic vibrations (cm^-1): 35, 91, 111, 162, 172, 179, 241, 249, 279, 303, 315, 352, 418, 438, 505, 534, 596, 643, 673, 700, 719, 720, 758, 792, 818, 836, 882, 898, 923, 968, 982, 1010, 1063, 1074, 1125, 1163, 1186, 1217, 1286, 1309, 1321, 1329, 1390, 1467, 1471, 1472, 1483, 1489, 1508, 1610, 1636, 1788, 3024, 3033, 3108, 3113, 3125, 3165, 3185, 3203, 3221, 3224, 3780
Zero-point energy: 114.2 kcal/mol
Entropy at 298.15 K (vibrations below 60 cm^-1 counted as 60): 448.8 J/(mol K)
Rotational constants (GHz): 1.040, 0.799, 0.489